**Conformers of c1cnc2ccc(Cc3nnn[nH]3)cc2c1 (calculated, isolated molecules, atoms numbered as in the SMILES, hydrogens last, ±0.1 kcal/mol)**

conformer	shape	energy above the lowest (kcal/mol)
1	C6-C7-C8-C9 65°; C7-C8-C9-N10 -153°	0.00
2	C6-C7-C8-C9 -73°; C7-C8-C9-N10 153°	0.01
3	C6-C7-C8-C9 79°; C7-C8-C9-N10 167°	0.20
4	C6-C7-C8-C9 112°; C7-C8-C9-N10 143°	0.60
5	C6-C7-C8-C9 125°; C7-C8-C9-N10 139°	0.65